Effects of one substituent, calculated (gas phase, 298.15 K, ±0.02 eV):

**Bond dissociation enthalpy**

substituent: molecule | product | bond dissociation enthalpy (eV)
vinyl: C=CCNS(=O)(=O)CC(=O)OC | [CH2]C=C + COC(=O)CS([NH])(=O)=O | 3.348
carboxy: COC(=O)CS(=O)(=O)NCC(=O)O | COC(=O)CS([NH])(=O)=O + [CH2]C(=O)O | 3.767
chloro: COC(=O)CS(=O)(=O)NCCl | COC(=O)CS([NH])(=O)=O + [CH2]Cl | 3.979
benzyl: COC(=O)CS(=O)(=O)NCCc1ccccc1 | COC(=O)CS([NH])(=O)=O + [CH2]Cc1ccccc1 | 4.033
tert-butyl: COC(=O)CS(=O)(=O)NCC(C)(C)C | COC(=O)CS([NH])(=O)=O + [CH2]C(C)(C)C | 4.057

**Deprotonation enthalpy**

substituent: molecule | product | deprotonation enthalpy (eV)
formyl: COC(=O)C(C)CCC=O | COC(=O)C(C)C[CH-]C=O | 15.535
acetyl: COC(=O)C(C)CCC(C)=O | COC(=O)C(C)C[CH-]C(C)=O | 15.724
carboxy: COC(=O)C(C)CCC(=O)O | COC(=O)C(C)C[CH-]C(=O)O | 15.783
cyano: COC(=O)C(C)CCC#N | COC(=O)C(C)C[CH-]C#N | 16.028
carbamoyl: COC(=O)C(C)CCC(N)=O | COC(=O)C(C)C[CH-]C(N)=O | 16.083

**Proton affinity**

substituent: molecule | product | proton affinity (eV)
H: CC(N)c1ccc(F)cc1 | CC([NH3+])c1ccc(F)cc1 | 9.516
ethyl: CCCC(N)c1ccc(F)cc1 | CCCC([NH3+])c1ccc(F)cc1 | 9.598
cyclobutyl: NC(CC1CCC1)c1ccc(F)cc1 | [NH3+]C(CC1CCC1)c1ccc(F)cc1 | 9.671
trimethylsilyl: C[Si](C)(C)CC(N)c1ccc(F)cc1 | C[Si](C)(C)CC([NH3+])c1ccc(F)cc1 | 9.737
allyl: C=CCCC(N)c1ccc(F)cc1 | C=CCCC([NH3+])c1ccc(F)cc1 | 9.783